Tautomers, computed (isolated molecules, 298.15 K, machine-learned potential, ±1.5 kJ/mol):

tautomer A: tautomer B | ΔH (A to B) (kJ/mol) | ΔG (A to B) (kJ/mol) | B at equilibrium (%)
Nc1ccc(C2CC2=S)cc1: Nc1ccc(C2C=C2S)cc1 | 48.2 | 45.2 | <1
Nc1ccc(C2=C(S)C2)cc1: Nc1ccc(C2C=C2S)cc1 | 16.5 | 18.8 | <1
OC(O)=CC1=CC1: O=C(O)CC1=CC1 | -64.0 | -66.7 | >99
OC(O)=CC1=CC1C1CO1: O=C(O)CC1=CC1C1CO1 | -65.5 | -62.3 | >99
O=C(O)C1=CC1=CO: O=CC1C=C1C(=O)O | -74.8 | -73.9 | >99
O=CC1=CC1=C(O)O: O=CC1C=C1C(=O)O | -149.2 | -143.9 | >99
O=CC1=CC1C(=O)O: O=CC1C=C1C(=O)O | 7.2 | 7.6 | 5
[O-][N+](O)=c1cc1: O=[N+]([O-])C1C=C1 | -130.8 | -128.5 | >99
[O-][N+](O)=c1cc1CCO: O=[N+]([O-])C1C=C1CCO | -111.5 | -110.1 | >99
O=C1CC1C1CC1: OC1=CC1C1CC1 | 93.5 | 91.8 | <1
OC1=C(C2CC2)C1: OC1=CC1C1CC1 | 8.1 | 9.7 | 2
OC1=C(CF)C1: OC1=CC1CF | -7.7 | -6.2 | 92
O=C1CC1CF: OC1=CC1CF | 85.6 | 84.3 | <1
OC1=C(c2ccccc2)C1: OC1=CC1c1ccccc1 | 11.5 | 13.0 | <1
O=C1CC1c1ccccc1: OC1=CC1c1ccccc1 | 82.5 | 81.9 | <1
OC1=CC1S: OC1C=C1S | -20.1 | -19.1 | >99
O=C1CC1S: OC1C=C1S | 62.4 | 61.8 | <1
OC1CC1=S: OC1C=C1S | 25.1 | 23.6 | <1
OC1=C(S)C1: OC1C=C1S | -22.1 | -21.4 | >99
C#CC1=CC(=C(O)O)C1: C#CC1=CC(C(=O)O)C1 | -100.0 | -97.2 | >99
C=C(C)C1=CC(=C(N)O)C1: C=C(C)C1=CC(C(N)=O)C1 | -93.7 | -93.0 | >99
C=C(C)C1=CC(C(=N)O)C1: C=C(C)C1=CC(C(N)=O)C1 | -46.7 | -48.5 | >99
CC(C)=C1C=C(C(=N)O)C1: C=C(C)C1=CC(C(N)=O)C1 | -42.3 | -42.8 | >99